Conformers, calculated (gas phase, atoms numbered as in the SMILES, hydrogens last, ±0.4 kJ/mol)

CP(C)C(=N)CCO

conformer,shape,relative energy (kJ/mol)
1,C1-P2-C4-N5 -95°; P2-C4-C6-C7 -180°; C4-C6-C7-O8 62°; C6-C7-O8-H20 -66°; hydrogen bond O8-H···N5 2.11 Å,0.0
2,C1-P2-C4-N5 109°; P2-C4-C6-C7 168°; C4-C6-C7-O8 64°; C6-C7-O8-H20 -64°; hydrogen bond O8-H···N5 2.08 Å,0.2
3,C1-P2-C4-N5 -175°; P2-C4-C6-C7 173°; C4-C6-C7-O8 64°; C6-C7-O8-H20 -65°; hydrogen bond O8-H···N5 2.10 Å,0.9
4,C1-P2-C4-N5 156°; P2-C4-C6-C7 -172°; C4-C6-C7-O8 180°; C6-C7-O8-H20 179°,13.4

CO[C@@H]1c2ncoc2N[C@@]1(N)C(=O)OC(F)(F)F

conformer,shape,relative energy (kJ/mol)
1,C1-O2-C3-C4 -72°; N9-C10-N11-H25 124°; N9-C10-C12-O13 -124°; C10-C12-O14-C15 -179°; C12-O14-C15-F16 -63°; hydrogen bond N11-H···O13 2.19 Å; hydrogen bond N11-H···O2 2.04 Å,0.0
2,C1-O2-C3-C4 -72°; N9-C10-N11-H25 -64°; N9-C10-C12-O13 1°; C10-C12-O14-C15 177°; C12-O14-C15-F16 62°,5.5
3,C1-O2-C3-C4 -152°; N9-C10-N11-H25 -73°; N9-C10-C12-O13 -8°; C10-C12-O14-C15 178°; C12-O14-C15-F16 -60°,9.8
4,C1-O2-C3-C4 -73°; N9-C10-N11-H25 175°; N9-C10-C12-O13 176°; C10-C12-O14-C15 180°; C12-O14-C15-F16 -61°,10.5
5,C1-O2-C3-C4 32°; N9-C10-N11-H25 -90°; N9-C10-C12-O13 -18°; C10-C12-O14-C15 175°; C12-O14-C15-F16 62°; hydrogen bond N11-H···O2 2.15 Å,10.9

CO[C@@H]1c2ncoc2N[C@]1(N)C(=O)OC(F)(F)F

conformer,shape,relative energy (kJ/mol)
1,C1-O2-C3-C4 -72°; N9-C10-N11-H25 71°; N9-C10-C12-O13 -8°; C10-C12-O14-C15 176°; C12-O14-C15-F16 64°,0.0
2,C1-O2-C3-C4 -70°; N9-C10-N11-H25 44°; N9-C10-C12-O13 -10°; C10-C12-O14-C15 178°; C12-O14-C15-F16 62°,2.0
3,C1-O2-C3-C4 -69°; N9-C10-N11-H25 -88°; N9-C10-C12-O13 125°; C10-C12-O14-C15 -179°; C12-O14-C15-F16 179°,6.3
4,C1-O2-C3-C4 -74°; N9-C10-N11-H25 -160°; N9-C10-C12-O13 152°; C10-C12-O14-C15 -174°; C12-O14-C15-F16 177°,6.4
5,C1-O2-C3-C4 -68°; N9-C10-N11-H25 70°; N9-C10-C12-O13 142°; C10-C12-O14-C15 -174°; C12-O14-C15-F16 -64°,8.0

NS(=O)(=O)[C@@H]1C[C@@H](C(=O)O)C[C@@H]1CBr

conformer,shape,relative energy (kJ/mol)
1,H15-N1-S2-O3 -2°; N1-S2-C5-C6 -61°; C6-C7-C8-O9 21°; C7-C8-O10-H21 -177°; C11-C12-C13-Br14 67°,0.0
2,H15-N1-S2-O3 1°; N1-S2-C5-C6 -68°; C6-C7-C8-O9 20°; C7-C8-O10-H21 -177°; C11-C12-C13-Br14 63°,2.1
3,H15-N1-S2-O3 -123°; N1-S2-C5-C6 -67°; C6-C7-C8-O9 110°; C7-C8-O10-H21 178°; C11-C12-C13-Br14 172°,2.5
4,H15-N1-S2-O3 -8°; N1-S2-C5-C6 -170°; C6-C7-C8-O9 20°; C7-C8-O10-H21 -177°; C11-C12-C13-Br14 65°,3.8
5,H15-N1-S2-O3 -1°; N1-S2-C5-C6 -62°; C6-C7-C8-O9 -118°; C7-C8-O10-H21 179°; C11-C12-C13-Br14 67°,5.0

NS(=O)(=O)[C@@H]1C[C@@H](C(=O)O)C[C@H]1CBr

conformer,shape,relative energy (kJ/mol)
1,H15-N1-S2-O3 9°; N1-S2-C5-C6 -67°; C6-C7-C8-O9 14°; C7-C8-O10-H21 -178°; C11-C12-C13-Br14 62°,0.0
2,H15-N1-S2-O3 -125°; N1-S2-C5-C6 -67°; C6-C7-C8-O9 112°; C7-C8-O10-H21 179°; C11-C12-C13-Br14 63°,1.6
3,H15-N1-S2-O3 5°; N1-S2-C5-C6 -66°; C6-C7-C8-O9 -2°; C7-C8-O10-H21 -179°; C11-C12-C13-Br14 59°,1.9
4,H15-N1-S2-O3 121°; N1-S2-C5-C6 177°; C6-C7-C8-O9 110°; C7-C8-O10-H21 179°; C11-C12-C13-Br14 63°,4.3
5,H15-N1-S2-O3 -128°; N1-S2-C5-C6 -62°; C6-C7-C8-O9 21°; C7-C8-O10-H21 -177°; C11-C12-C13-Br14 -61°,6.8

NS(=O)(=O)[C@@H]1C[C@H](C(=O)O)C[C@@H]1CBr

conformer,shape,relative energy (kJ/mol)
1,H15-N1-S2-O3 107°; N1-S2-C5-C6 -46°; C6-C7-C8-O9 14°; C7-C8-O10-H21 180°; C11-C12-C13-Br14 65°; hydrogen bond N1-H···O9 2.23 Å,0.0
2,H15-N1-S2-O3 -153°; N1-S2-C5-C6 -46°; C6-C7-C8-O9 15°; C7-C8-O10-H21 -180°; C11-C12-C13-Br14 169°; hydrogen bond N1-H···O9 2.23 Å,3.0
3,H15-N1-S2-O3 -1°; N1-S2-C5-C6 -56°; C6-C7-C8-O9 -6°; C7-C8-O10-H21 178°; C11-C12-C13-Br14 67°,8.4
4,H15-N1-S2-O3 5°; N1-S2-C5-C6 -68°; C6-C7-C8-O9 -17°; C7-C8-O10-H21 176°; C11-C12-C13-Br14 64°,9.4